# Conformers (calculated, gas phase, atoms numbered as in the SMILES, hydrogens last, machine-learned potential, ±0.1 kcal/mol)

## O=C(O)Cc1cc(=O)[nH]c(=O)[nH]1

| conformer | shape | ΔE (kcal/mol) |
| --- | --- | --- |
| 1 | O1-C2-O3-H13 0°; O1-C2-C4-C5 48°; C2-C4-C5-C6 137°; hydrogen bond N12-H···O1 2.08 Å | 0.00 |
| 2 | O1-C2-O3-H13 2°; O1-C2-C4-C5 -109°; C2-C4-C5-C6 121° | 1.25 |
| 3 | O1-C2-O3-H13 1°; O1-C2-C4-C5 17°; C2-C4-C5-C6 7° | 3.65 |

## O=Cc1cc(=O)[nH]c(=O)[nH]1

| conformer | shape | ΔE (kcal/mol) |
| --- | --- | --- |
| 1 | O1-C2-C3-C4 -180° | 0.00 |
| 2 | O1-C2-C3-C4 0° | 5.09 |

## O=c1cc(C2CC2)[nH]c(=O)[nH]1

| conformer | shape | ΔE (kcal/mol) |
| --- | --- | --- |
| 1 | C3-C4-C5-C6 145° | 0.00 |
| 2 | C3-C4-C5-C6 93° | 0.02 |

## O=c1cc(CF)[nH]c(=O)[nH]1

| conformer | shape | ΔE (kcal/mol) |
| --- | --- | --- |
| 1 | C3-C4-C5-F6 144° | 0.00 |
| 2 | C3-C4-C5-F6 0° | 1.49 |